# Reaction thermochemistry, calculated (gas phase, 298.15 K, ±2 to 4 kJ/mol)

reaction	type	reaction enthalpy (kJ/mol)	ΔG (kJ/mol)
CC(=O)Oc1ccc(C2CC2)cc1C(C)C + [H][H] (hydrogen) -> CCCc1ccc(OC(C)=O)c(C(C)C)c1	opening of the three-membered ring with hydrogen	-149.5	-117.1
CC(=O)Oc1ccc(C2CC2)cc1C(C)C + ClCl (chlorine) -> CC(C)c1cc(C2CC2)ccc1OC(=O)CCl + Cl (hydrogen chloride)	chlorination of a saturated carbon	-96.3	-91.1
CC(=O)Oc1ccc(C2CC2)cc1C(C)C + O[N+](=O)[O-] (nitric acid) -> CC(=O)Oc1c(C(C)C)cc(C2CC2)cc1[N+](=O)[O-] + O (water)	nitration of the aromatic ring with nitric acid	-114.6	-106.9
CC(=O)Oc1ccc(C2CC2)cc1C(C)C + O[N+](=O)[O-] (nitric acid) -> CC(=O)Oc1cc([N+](=O)[O-])c(C2CC2)cc1C(C)C + O (water)	nitration of the aromatic ring with nitric acid	-116.1	-109.5
CC(=O)Oc1ccc(C2CC2)cc1C(C)C + O (water) -> CC(=O)O (acetic acid) + CC(C)c1cc(C2CC2)ccc1O	hydrolysis of the C(=O)-O bond	-1.9	-8.5
CC(=O)Oc1ccc(C2CC2)cc1C(C)C + ClCl (chlorine) -> CC(=O)Oc1c(Cl)cc(C2CC2)cc1C(C)C + Cl (hydrogen chloride)	chlorination of the aromatic ring	-119.7	-117.7
CC(=O)Oc1ccc(C2CC2)cc1C(C)C + ClCl (chlorine) -> CC(=O)Oc1cc(Cl)c(C2CC2)cc1C(C)C + Cl (hydrogen chloride)	chlorination of the aromatic ring	-120.9	-119.0
CC(=O)Oc1ccc(C2CC2)cc1C(C)C + ClCl (chlorine) -> CC(=O)Oc1ccc(C2CC2)cc1C(C)(C)Cl + Cl (hydrogen chloride)	chlorination of a saturated carbon	-125.1	-118.3
C=CCC(=N)CCC + O (water) -> CCCC(=N)CC(C)O	addition of water to the C=C bond	-67.0	-18.1
C=CCC(=N)CCC + [H][H] (hydrogen) -> CCCC(=N)CCC	hydrogenation of the C=C bond	-126.3	-88.3
C=CCC(=N)CCC + [H][H] (hydrogen) -> C=CCC(N)CCC	hydrogenation of the C=N bond	-89.7	-52.4
C=CCC(=N)CCC + BrBr (bromine) -> CCCC(=N)CC(Br)CBr	addition of bromine to the C=C bond	-127.3	-76.8
C=CCC(=N)CCC + O (water) -> CCCC(=N)CCCO	addition of water to the C=C bond	-43.6	5.5
C=CCC(=N)CCC + C (methane) -> C=CCC=N + CCCC (butane)	exchange of groups with methane	32.2	24.3
C=CCC(=N)CCC + ClCl (chlorine) -> C=CCC(=N)CCCCl + Cl (hydrogen chloride)	chlorination of a saturated carbon	-125.7	-121.6
C=CCC(=N)CCC + Cl (hydrogen chloride) -> CCCC(=N)CCCCl	addition of hydrogen chloride to the C=C bond	-67.6	-19.9
CN(C)C=NCO + [H][H] (hydrogen) -> CN(C)CNCO	hydrogenation of the C=N bond	-67.7	-23.3
CN(C)C=NCO + ClCl (chlorine) -> CN(C=NCO)CCl + Cl (hydrogen chloride)	chlorination of a saturated carbon	-132.9	-129.4
CN(C)C=NCO + ClCl (chlorine) -> CN(C)C=NC(O)Cl + Cl (hydrogen chloride)	chlorination of a saturated carbon	-150.3	-147.5
CN(C)C=NCO -> CN(C)C=NC=O + [H][H] (hydrogen)	loss of hydrogen from the alcohol	28.0	-7.9
O=C(O)CCCCCc1ccccc1 + CO (methanol) -> COC(=O)CCCCCc1ccccc1 + O (water)	esterification with methanol	-21.4	-14.6
O=C(O)CCCCCc1ccccc1 + ClCl (chlorine) -> O=C(O)CCCCCc1cccc(Cl)c1 + Cl (hydrogen chloride)	chlorination of the aromatic ring	-125.2	-121.2
O=C(O)CCCCCc1ccccc1 + ClCl (chlorine) -> O=C(O)CCC(Cl)CCc1ccccc1 + Cl (hydrogen chloride)	chlorination of a saturated carbon	-136.8	-135.0
O=C(O)CCCCCc1ccccc1 + ClCl (chlorine) -> O=C(O)CCCCC(Cl)c1ccccc1 + Cl (hydrogen chloride)	chlorination of a saturated carbon	-124.4	-122.6
O=C(O)CCCCCc1ccccc1 -> CCCCCc1ccccc1 + O=C=O (carbon dioxide)	loss of carbon dioxide	-25.0	-74.0
O=C(O)CCCCCc1ccccc1 + ClCl (chlorine) -> O=C(O)CCCCCc1ccc(Cl)cc1 + Cl (hydrogen chloride)	chlorination of the aromatic ring	-121.3	-120.4
O=C(O)CCCCCc1ccccc1 + O[N+](=O)[O-] (nitric acid) -> O=C(O)CCCCCc1cccc([N+](=O)[O-])c1 + O (water)	nitration of the aromatic ring with nitric acid	-139.0	-126.7
O=C(O)CCCCCc1ccccc1 + O[N+](=O)[O-] (nitric acid) -> O=C(O)CCCCCc1ccccc1[N+](=O)[O-] + O (water)	nitration of the aromatic ring with nitric acid	-117.0	-110.3
N=CCc1ccc(C(F)(F)F)cc1 + O[N+](=O)[O-] (nitric acid) -> N=CCc1ccc(C(F)(F)F)c([N+](=O)[O-])c1 + O (water)	nitration of the aromatic ring with nitric acid	-92.1	-84.7
N=CCc1ccc(C(F)(F)F)cc1 + [H][H] (hydrogen) -> NCCc1ccc(C(F)(F)F)cc1	hydrogenation of the C=N bond	-98.2	-60.9
N=CCc1ccc(C(F)(F)F)cc1 + ClCl (chlorine) -> N=CC(Cl)c1ccc(C(F)(F)F)cc1 + Cl (hydrogen chloride)	chlorination of a saturated carbon	-114.6	-111.0
N=CCc1ccc(C(F)(F)F)cc1 + ClCl (chlorine) -> N=CCc1ccc(C(F)(F)F)c(Cl)c1 + Cl (hydrogen chloride)	chlorination of the aromatic ring	-109.3	-106.0
N=CCc1ccc(C(F)(F)F)cc1 + C (methane) -> C=N + CCc1ccc(C(F)(F)F)cc1	exchange of groups with methane	32.9	25.8
N=CCc1ccc(C(F)(F)F)cc1 + ClCl (chlorine) -> N=CCc1ccc(C(F)(F)F)cc1Cl + Cl (hydrogen chloride)	chlorination of the aromatic ring	-120.4	-117.0
N=CCc1ccc(C(F)(F)F)cc1 + C (methane) -> Cc1ccc(CC=N)cc1 + FC(F)F (fluoroform)	exchange of groups with methane	22.4	12.8
N=CCc1ccc(C(F)(F)F)cc1 + O[N+](=O)[O-] (nitric acid) -> N=CCc1ccc(C(F)(F)F)cc1[N+](=O)[O-] + O (water)	nitration of the aromatic ring with nitric acid	-113.8	-104.4
COC(=O)CN(C)C(=O)CF + O (water) -> CNCC(=O)OC + O=C(O)CF	hydrolysis of the C(=O)-N bond	26.8	19.3
COC(=O)CN(C)C(=O)CF + C (methane) -> CN(C)C(=O)CF + COC(C)=O (methyl acetate)	exchange of groups with methane	13.3	-2.1
COC(=O)CN(C)C(=O)CF + ClCl (chlorine) -> COC(=O)CN(CCl)C(=O)CF + Cl (hydrogen chloride)	chlorination of a saturated carbon	-121.8	-119.1
COC(=O)CN(C)C(=O)CF + C (methane) -> CCF + COC(=O)CN(C)C=O	exchange of groups with methane	7.1	-1.8
COC(=O)CN(C)C(=O)CF + ClCl (chlorine) -> CN(CC(=O)OCCl)C(=O)CF + Cl (hydrogen chloride)	chlorination of a saturated carbon	-117.8	-114.2
COC(=O)CN(C)C(=O)CF + O (water) -> CN(CC(=O)O)C(=O)CF + CO (methanol)	hydrolysis of the C(=O)-O bond	22.7	19.7
CCOC=CC(N)=O + BrBr (bromine) -> CCOC(Br)C(Br)C(N)=O	addition of bromine to the C=C bond	-96.1	-48.1
CCOC=CC(N)=O + O (water) -> CCOC=CC(=O)O + N (ammonia)	hydrolysis of the C(=O)-N bond	-1.0	1.0
CCOC=CC(N)=O + ClCl (chlorine) -> CC(Cl)OC=CC(N)=O + Cl (hydrogen chloride)	chlorination of a saturated carbon	-131.4	-127.2
CCOC=CC(N)=O + Br (hydrogen bromide) -> CCOCC(Br)C(N)=O	addition of hydrogen bromide to the C=C bond	-35.1	9.1
CCOC=CC(N)=O + C (methane) -> C=COCC + CC(N)=O (acetamide)	exchange of groups with methane	26.5	14.2
CCOC=CC(N)=O + [H][H] (hydrogen) -> CCOCCC(N)=O	hydrogenation of the C=C bond	-101.5	-65.2
CCOC=CC(N)=O + Br (hydrogen bromide) -> CCOC(Br)CC(N)=O	addition of hydrogen bromide to the C=C bond	-63.0	-19.7